Computed geometry (isolated molecules, Å, at the energy minimum)

18
C6H5N5OS
C 0.184 -0.751 -0.622
H -1.623 1.335 4.326
C 0.743 -0.597 -1.981
N -0.821 1.399 2.336
H 0.943 1.036 0.230
C -0.586 0.377 1.533
S 1.036 -1.915 -3.004
H -0.664 1.184 -0.421
O -0.083 -1.857 -0.196
C 1.117 0.539 -2.659
C -0.019 0.522 0.161
H -0.857 -1.699 1.767
C -1.318 0.794 3.447
N -1.403 -0.521 3.380
H 1.062 1.553 -2.298
N 1.617 -0.939 -4.230
N 1.600 0.312 -3.910
N -0.928 -0.769 2.141
SMILES: O=C(Cc1ncn[nH]1)c1cnns1

23
C9H12O2
H -2.165 0.921 -0.311
H 1.757 1.557 -3.241
C -0.581 -1.016 1.287
O -0.119 -1.020 -1.052
H 0.097 -0.433 1.915
H -0.866 1.549 0.691
C 1.000 1.895 -1.291
H -0.687 1.135 -2.343
C -0.541 -0.412 -0.093
H 2.749 2.652 -2.255
C -0.233 -3.054 2.639
H -0.949 2.687 -1.569
H -0.856 -3.049 0.638
H -1.579 -0.873 1.707
H 0.811 -2.599 0.877
H -0.311 -3.899 4.741
C -0.279 -3.498 3.759
H 1.213 3.207 -2.978
C -1.078 0.998 -0.224
C -0.189 -2.489 1.293
C -0.496 1.702 -1.431
O 1.567 1.667 -0.245
C 1.734 2.370 -2.514
SMILES: C#CCCC(=O)CCC(C)=O

24
C7H12O4S
C -2.080 2.040 1.430
H 1.804 -2.088 0.022
H 3.747 -0.368 -0.336
H 3.436 0.904 -1.550
S -0.878 1.988 0.103
H -0.937 0.461 -1.692
C -1.504 0.512 -0.766
H 1.205 -0.734 0.962
H -2.064 1.103 1.980
H -1.774 2.869 2.064
H -3.067 2.231 1.013
C -1.353 -0.751 0.045
O 0.417 1.617 0.729
C 3.034 0.376 -0.691
O -2.124 -1.010 0.947
C 1.154 -1.210 -0.017
H 2.845 1.077 0.121
C -0.252 -1.740 -0.305
O -0.451 -2.926 0.422
H -0.333 -1.942 -1.378
O 1.184 -0.079 -2.120
H -2.560 0.695 -0.962
C 1.731 -0.274 -1.052
H -1.181 -2.750 1.030
SMILES: CC(=O)C[C@@H](O)C(=O)C[S@@](C)=O

42
C17H19ClN4O
C 0.896 6.059 -5.170
H 1.717 1.610 -0.220
H 1.940 6.163 -4.875
C 0.354 -4.606 3.915
H 0.550 -5.591 4.338
C -0.946 6.567 -3.513
C 0.913 0.984 0.140
O 1.788 -2.322 2.452
H 1.673 -6.278 2.181
C 0.684 -2.313 1.924
C 0.058 5.718 -3.978
C 0.186 -1.044 1.276
C -0.413 1.403 0.011
H 0.568 6.988 -5.629
C -1.430 0.624 0.554
H -0.563 -4.215 4.357
H 0.841 5.260 -5.906
H -1.013 -3.283 1.416
H -1.902 -5.215 2.494
N 0.306 4.560 -3.360
H 1.178 -3.944 4.168
C -0.982 -5.612 2.062
H -1.148 7.503 -4.018
N -0.101 -3.404 1.819
C 1.193 -0.214 0.772
H 2.325 -4.643 1.982
C -1.444 5.132 -1.837
H -2.034 4.871 -0.971
H 2.213 -0.542 0.908
C -0.149 2.991 -1.635
C -0.443 4.270 -2.293
H 0.632 2.393 -2.111
C 0.205 -4.720 2.400
C -1.130 -0.589 1.159
Cl -2.488 -1.460 1.814
C 1.475 -5.287 1.773
H 1.356 -5.376 0.693
H -0.821 -6.610 2.466
H -2.452 0.969 0.501
N -0.783 2.620 -0.592
N -1.699 6.285 -2.448
H -1.108 -5.698 0.982
SMILES: Cc1cncc(/C=N/c2ccc(C(=O)NC(C)(C)C)c(Cl)c2)n1

28
C12H12N2OS
H -2.244 1.174 2.057
H -2.437 3.263 -0.087
C 0.341 -0.394 -0.564
H 3.460 -2.464 -1.632
H -1.354 2.711 2.082
C 0.210 -1.793 -0.868
C 2.586 -1.902 -1.337
C -0.866 0.184 -0.194
C -1.112 1.588 0.267
C 1.373 -2.531 -1.262
H 1.570 1.023 2.028
H -0.214 2.161 0.028
H -2.157 2.255 -1.512
C 1.623 0.226 -0.659
H 3.680 -0.050 -1.110
H -0.457 1.013 3.493
C 2.708 -0.515 -1.033
S -2.106 -0.986 -0.232
H -1.465 -3.240 -0.896
C -2.302 2.239 -0.433
O 0.958 1.691 2.348
C 1.243 -3.923 -1.568
H 1.731 1.280 -0.441
N 1.101 -5.049 -1.807
C -1.302 1.658 1.783
N -0.261 0.940 2.501
C -1.084 -2.248 -0.725
H -3.223 1.691 -0.227
SMILES: C[C@@H](CNO)c1scc2c(C#N)cccc12

28
C14H13Cl
C 1.584 1.961 -3.045
H 1.259 2.246 1.016
H 0.955 -1.868 3.179
C -1.631 -1.182 2.430
H 2.238 2.554 -3.666
C 1.688 1.991 -1.662
H 1.214 -3.159 1.920
C -0.245 0.393 -2.854
C -2.546 -0.401 1.596
H -1.146 -0.516 3.145
C -0.125 0.429 -1.470
H -0.820 -0.133 -0.861
C 0.853 1.215 -0.853
C 0.998 1.276 0.609
C 0.751 -2.219 2.176
H -1.006 -0.209 -3.328
H 2.438 2.620 -1.200
C -3.277 0.232 0.876
Cl 0.474 1.110 -5.356
H -3.924 0.797 0.253
H 0.964 -1.438 0.116
C 0.866 0.254 1.468
C 0.634 -1.159 1.107
H 0.987 0.474 2.522
H -1.002 -2.617 0.902
H -2.203 -1.906 3.012
C 0.617 1.154 -3.631
C -0.592 -1.899 1.600
SMILES: C#CC[C@@H]1C[C@@H]1/C=C\c1ccc(Cl)cc1